## Calculated reaction enthalpies from bond strengths (gas phase, 298.15 K, bond dissociation enthalpies in kJ/mol, ±2 kJ/mol)

N#CC(=O)C(=O)C(=O)O + chloromethane (CCl) -> CC(=O)C(=O)C#N + O=C(O)Cl
Broken: C-C in N#CC(=O)C(=O)C(=O)O 292, C-Cl in chloromethane (CCl) 350
Formed: C-C in CC(=O)C(=O)C#N 351, C-Cl in O=C(O)Cl 352
ΔH = 642 - 703 = -61 kJ/mol